Conformers, calculated (isolated molecules, atoms numbered as in the SMILES, hydrogens last, ±0.1 kcal/mol)

C#C[C@@H](Br)C[Si](C)(C)C:

conformer: shape, relative energy (kcal/mol)
1: C2-C3-C5-Si6 63°; C3-C5-Si6-C7 37°, 0.00
2: C2-C3-C5-Si6 176°; C3-C5-Si6-C7 -151°, 0.71
3: C2-C3-C5-Si6 -51°; C3-C5-Si6-C7 -51°, 1.67

C[C@@H]1CCCCC[C@@H]1O:

1: C7-C8-O9-H25 62°, 0.00
2: C7-C8-O9-H25 51°, 0.34
3: C7-C8-O9-H25 -59°, 1.17
4: C7-C8-O9-H25 -177°, 1.56
5: C7-C8-O9-H25 168°, 2.16

NS(=O)(=O)[C@@H]1[C@H](Cl)CCC[C@@H]1B(O)O:

1: H15-N1-S2-O3 47°; N1-S2-C5-C6 52°; C10-C11-B12-O13 165°; C11-B12-O13-H26 -7°; C11-B12-O14-H27 175°; S2 on C5 equatorial; Cl7 on C6 axial; B12 on C11 axial; hydrogen bond N1-H···O13 2.24 Å; hydrogen bond O13-H···O4 2.01 Å, 0.00
2: H15-N1-S2-O3 45°; N1-S2-C5-C6 -83°; C10-C11-B12-O13 -180°; C11-B12-O13-H26 179°; C11-B12-O14-H27 179°; S2 on C5 axial; Cl7 on C6 equatorial; B12 on C11 equatorial, 3.50
3: H15-N1-S2-O3 -152°; N1-S2-C5-C6 -86°; C10-C11-B12-O13 -180°; C11-B12-O13-H26 179°; C11-B12-O14-H27 179°; S2 on C5 axial; Cl7 on C6 equatorial; B12 on C11 equatorial, 4.36
4: H15-N1-S2-O3 -104°; N1-S2-C5-C6 168°; C10-C11-B12-O13 -3°; C11-B12-O13-H26 175°; C11-B12-O14-H27 175°; S2 on C5 equatorial; Cl7 on C6 axial; B12 on C11 axial, 8.01
5: H15-N1-S2-O3 46°; N1-S2-C5-C6 -174°; C10-C11-B12-O13 135°; C11-B12-O13-H26 174°; C11-B12-O14-H27 179°; S2 on C5 equatorial; Cl7 on C6 axial; B12 on C11 axial, 8.73

NS(=O)(=O)[C@H]1[C@@H](B(O)O)CCC[C@@H]1Cl:

1: H15-N1-S2-O3 -28°; N1-S2-C5-C6 150°; C5-C6-B7-O8 103°; C6-B7-O8-H19 178°; C6-B7-O9-H20 11°; S2 on C5 equatorial; B7 on C6 axial; Cl14 on C13 equatorial; hydrogen bond O9-H···O3 2.03 Å, 0.00
2: H15-N1-S2-O3 9°; N1-S2-C5-C6 59°; C5-C6-B7-O8 -74°; C6-B7-O8-H19 2°; C6-B7-O9-H20 174°; S2 on C5 axial; B7 on C6 equatorial; Cl14 on C13 axial, 2.38
3: H15-N1-S2-O3 129°; N1-S2-C5-C6 -74°; C5-C6-B7-O8 130°; C6-B7-O8-H19 -8°; C6-B7-O9-H20 179°; S2 on C5 axial; B7 on C6 equatorial; Cl14 on C13 axial, 4.04
4: H15-N1-S2-O3 -22°; N1-S2-C5-C6 -52°; C5-C6-B7-O8 -84°; C6-B7-O8-H19 174°; C6-B7-O9-H20 -178°; S2 on C5 axial; B7 on C6 equatorial; Cl14 on C13 axial, 4.11
5: H15-N1-S2-O3 -175°; N1-S2-C5-C6 44°; C5-C6-B7-O8 77°; C6-B7-O8-H19 -177°; C6-B7-O9-H20 176°; S2 on C5 equatorial; B7 on C6 axial; Cl14 on C13 equatorial; hydrogen bond N1-H···O9 2.15 Å, 5.74

CO[C@@H]1N[C@@H](S(N)(=O)=O)[C@@]2(F)C[C@H](Cl)[C@@]2(N)N1:

1: C1-O2-C3-N4 -167°; N4-C5-S6-N7 -166°; C5-S6-N7-H24 68°; C13-C15-N16-H29 -45°; O2 on C3 axial; S6 on C5 equatorial; F11 on C10 equatorial; C12 on C10 axial; C13 on C15 axial; N16 on C15 axial, 0.00
2: C1-O2-C3-N4 -175°; N4-C5-S6-N7 -161°; C5-S6-N7-H24 122°; C13-C15-N16-H29 72°, 2.31
3: C1-O2-C3-N4 -177°; N4-C5-S6-N7 -161°; C5-S6-N7-H24 116°; C13-C15-N16-H29 -149°, 2.65
4: C1-O2-C3-N4 -168°; N4-C5-S6-N7 -49°; C5-S6-N7-H24 118°; C13-C15-N16-H29 -176°; O2 on C3 axial; S6 on C5 equatorial; F11 on C10 equatorial; C12 on C10 axial; C13 on C15 axial; N16 on C15 axial, 3.99

CO[C@@H]1N[C@@H](S(N)(=O)=O)[C@]2(F)C[C@@H](Cl)[C@]2(N)N1:

1: C1-O2-C3-N4 -174°; N4-C5-S6-N7 59°; C5-S6-N7-H24 -64°; C13-C15-N16-H29 151°, 0.00
2: C1-O2-C3-N4 -164°; N4-C5-S6-N7 -161°; C5-S6-N7-H24 -93°; C13-C15-N16-H29 40°; O2 on C3 equatorial; S6 on C5 axial; F11 on C10 equatorial; C12 on C10 axial; C13 on C15 axial; N16 on C15 axial; hydrogen bond N16-H···O9 2.21 Å, 3.55
3: C1-O2-C3-N4 -167°; N4-C5-S6-N7 -159°; C5-S6-N7-H24 -65°; C13-C15-N16-H29 30°, 3.86
4: C1-O2-C3-N4 -75°; N4-C5-S6-N7 -165°; C5-S6-N7-H24 140°; C13-C15-N16-H29 159°, 4.13
5: C1-O2-C3-N4 -158°; N4-C5-S6-N7 54°; C5-S6-N7-H24 66°; C13-C15-N16-H29 -11°, 4.65